## Geometry (computed, gas phase, Å, at the energy minimum)

### OC[C@@]12CCCNCC[C@@H]1CN[C@H](CCCc1ccccn1)C2, C19H31N3O

54
OC[C@@]12CCCNCC[C@@H]1CN[C@H](CCCc1ccccn1)C2
H 2.650 1.262 -0.029
N 0.774 3.851 -2.233
N -1.503 -3.817 0.917
H -2.443 -1.203 2.187
C -0.740 -3.011 3.072
C 0.865 -3.752 1.277
C -0.538 1.288 -1.491
H 2.540 4.531 -1.445
H -1.117 3.644 -3.015
H 1.053 0.099 1.341
C 1.545 4.279 -1.075
H 1.132 5.189 -0.614
H -1.062 4.749 -1.638
H -2.537 0.628 -1.931
H -0.099 1.420 1.280
C -0.664 3.801 -2.034
H 1.709 -0.158 -2.263
H 0.868 3.221 0.698
H -0.223 1.328 -2.540
H -2.862 -0.502 0.090
H 1.844 -1.689 0.053
H -2.194 2.627 -1.156
C -1.259 -4.236 -0.330
H 2.114 -4.325 -0.375
H 2.265 1.901 -1.613
H -1.672 0.295 2.675
H -0.651 -1.428 0.399
H -1.386 -0.697 -1.830
H -0.086 -3.490 3.803
H -0.882 2.914 -0.077
C -1.479 -0.688 2.241
H -2.132 -4.429 -0.940
H 1.684 -3.556 1.958
C -0.970 -0.464 0.820
H 0.980 4.462 -3.010
C 1.882 1.791 -0.597
C 1.699 3.191 -0.005
H -0.726 -1.195 4.192
C 0.681 0.820 -0.648
C 0.209 0.501 0.776
H 2.581 3.450 0.584
C -1.672 0.261 -1.376
C 0.014 -4.424 -0.849
C -0.453 -3.565 1.708
H 0.495 -1.243 2.946
O 2.274 -1.085 -0.556
H 0.146 -4.759 -1.867
C 1.251 -0.451 -1.317
N -2.054 0.105 0.024
C -1.104 2.670 -1.112
H -1.770 -3.260 3.326
C -0.549 -1.490 3.156
H 0.471 -1.177 -1.540
C 1.103 -4.184 -0.018

Rotational constants (GHz): 0.506, 0.158, 0.153

### OC[C@@]12CCCS[C@@H]1CCCS2, C9H16OS2

28
OC[C@@]12CCCS[C@@H]1CCCS2
H 1.951 0.044 -1.683
C -1.808 -1.229 1.322
C 0.243 -0.443 -0.503
H 0.291 -1.731 -2.219
H -1.937 -1.744 2.274
C 1.764 -0.476 -0.736
H 3.687 0.026 0.042
C 2.642 0.142 0.341
H 2.055 -1.517 -0.893
S 0.649 1.835 1.140
H 2.505 -0.385 1.286
C -1.742 1.038 0.202
H -1.667 -2.218 -1.247
H -2.333 0.642 -0.624
H -1.469 0.646 2.307
H 2.465 2.168 -0.394
H -2.016 2.085 0.337
H -0.113 1.566 -1.091
O -1.694 -1.413 -1.772
C 2.331 1.613 0.537
C -0.364 -0.944 -1.833
H -0.362 -0.123 -2.552
C -0.261 0.977 -0.180
H 2.975 2.061 1.292
C -2.060 0.261 1.476
H -2.514 -1.653 0.611
S -0.104 -1.635 0.834
H -3.113 0.404 1.728

Rotational constants (GHz): 1.024, 0.696, 0.578